**Computed bonds broken and formed (isolated molecules, 298.15 K, bond dissociation enthalpies in kcal/mol, machine-learned potential, ±0.4 kcal/mol)**

NCSCCO + C → CN + CSCCO
Broken: N-C in NCSCCO 81.7, C-H in C 104.7
Formed: N-C in CN 84.2, C-H in CSCCO 93.9
ΔH = 186.4 - 178.1 = 8.3 kcal/mol

NCSCN + ClCl → NCSC(N)Cl + Cl
Broken: C-H in NCSCN 90.2, Cl-Cl in ClCl 57.8
Formed: C-Cl in NCSC(N)Cl 76.1, H-Cl in Cl 103.0
ΔH = 148.0 - 179.1 = -31.1 kcal/mol

NCSC[N+](=O)[O-] + Cl → NCSC(Cl)[N+](=O)[O-] + [H][H]
Broken: C-H in NCSC[N+](=O)[O-] 89.0, Cl-H in Cl 103.0
Formed: C-Cl in NCSC(Cl)[N+](=O)[O-] 65.8, H-H in [H][H] 104.1
ΔH = 192.0 - 169.9 = 22.1 kcal/mol

Nc1ccc(CSCBr)cc1 + C → CSCBr + Cc1ccc(N)cc1
Broken: S-C in Nc1ccc(CSCBr)cc1 65.0, C-H in C 104.7
Formed: S-C in CSCBr 75.7, C-H in Cc1ccc(N)cc1 88.3
ΔH = 169.7 - 164.0 = 5.7 kcal/mol